Deprotonation enthalpies, computed (isolated molecules, 298.15 K, from a machine-learned potential, ±0.02 eV)

COc1ccc(C(C)=O)nc1:

ion formed               atom  deprotonation enthalpy (eV)
[CH2-]C(=O)c1ccc(OC)cn1  C     15.822

NC(=O)COc1cccc(C(F)(F)F)c1:

ion formed                      atom  deprotonation enthalpy (eV)
[NH-]C(=O)COc1cccc(C(F)(F)F)c1  N     15.150
NC(=O)[CH-]Oc1cccc(C(F)(F)F)c1  C     15.728

ONc1ncccn1:

ion formed     atom  deprotonation enthalpy (eV)
O[N-]c1ncccn1  N     15.007
[O-]Nc1ncccn1  O     15.478

N#Cc1ccncc1S:

ion formed       atom  deprotonation enthalpy (eV)
N#Cc1ccncc1[S-]  S     14.016